Computed reaction enthalpies from bond strengths (gas phase, 298.15 K, bond dissociation enthalpies in kcal/mol, ±0.5 kcal/mol)

COC(=O)COC(C)=O + C (methane) -> CC(C)=O (acetone) + COC(=O)CO
Broken: C-O in COC(=O)COC(C)=O 101.8, C-H in C (methane) 104.7
Formed: C-C in CC(C)=O (acetone) 84.2, O-H in COC(=O)CO 109.8
ΔH = 206.5 - 194.0 = 12.5 kcal/mol